# Reaction enthalpies from bond strengths, calculated (gas phase, 298.15 K, bond dissociation enthalpies in kJ/mol, ±1.8 kJ/mol)

C=C(C)P(C)C + O (water) -> C=C(O)P(C)C + C (methane): ΔH 19.9 kJ/mol
  broken: C-C in C=C(C)P(C)C 384.3, O-H in O (water) 496.4
  formed: C-O in C=C(O)P(C)C 422.8, C-H in C (methane) 438.0